Calculated geometry and vibrations (isolated molecules, Å, at the energy minimum):

CC(=O)O[C@@H](CF)[C@@H]1CO1, C6H9FO3

19
CC(=O)O[C@@H](CF)[C@@H]1CO1
C -1.153 0.494 -1.169
F 0.142 -1.991 -1.521
O -1.690 1.774 -0.847
H -1.884 -0.303 -1.224
H 0.746 1.048 -0.384
O -0.209 -0.343 0.810
C 0.757 -0.246 1.747
H 1.077 -0.699 3.792
O 1.853 0.199 1.522
C 0.274 -0.760 3.067
H -0.578 -0.169 3.398
H 1.258 -0.466 -2.209
H 1.795 -1.206 -0.679
H -0.275 2.099 -2.398
H -0.061 -1.789 2.958
H -1.935 1.533 -2.947
C 0.137 0.150 -0.492
C 0.932 -0.883 -1.256
C -1.186 1.560 -2.167

Harmonic vibrations (cm^-1): 51, 59, 73, 86, 128, 154, 198, 268, 318, 352, 430, 508, 602, 635, 699, 849, 877, 895, 941, 954, 987, 1040, 1074, 1093, 1102, 1136, 1164, 1171, 1214, 1269, 1282, 1289, 1320, 1377, 1411, 1418, 1470, 1481, 1487, 1513, 1538, 1798, 3068, 3069, 3087, 3113, 3140, 3143, 3171, 3184, 3210
Zero-point energy: 4.085 eV
Entropy at 298.15 K (vibrations below 60 cm^-1 counted as 60): 433.4 J/(mol K)
Rotational constants (GHz): 1.819, 0.915, 0.730

CC(=O)O[C@@H](CF)CC1CCC1, C9H15FO2

27
CC(=O)O[C@@H](CF)CC1CCC1
C 0.892 -1.850 -0.861
O -1.150 1.130 0.270
F 0.783 3.195 0.867
H 1.538 2.736 -0.939
H 0.023 -1.958 -1.507
C -2.188 1.362 -0.555
H 0.527 -3.731 0.194
C 1.363 -3.078 -0.052
H 0.112 0.838 -1.336
C 0.163 1.223 -0.315
C -3.489 1.212 0.172
H 1.057 0.740 1.564
C 0.592 2.668 -0.401
H -3.581 0.194 0.545
H -4.308 1.438 -0.502
C 1.688 -2.122 1.116
H -0.162 3.267 -0.906
H -3.509 1.881 1.030
C 0.725 -1.096 0.479
H 2.718 -1.768 1.057
H 1.484 -2.457 2.131
H 1.714 -1.424 -1.439
H -0.284 -1.251 0.864
O -2.065 1.646 -1.720
H 2.104 0.510 0.169
C 1.083 0.373 0.537
H 2.173 -3.677 -0.462

Harmonic vibrations (cm^-1): 36, 46, 56, 72, 81, 101, 146, 173, 196, 243, 301, 324, 408, 441, 479, 596, 618, 646, 694, 781, 796, 833, 894, 913, 935, 938, 963, 975, 988, 1011, 1039, 1073, 1075, 1114, 1135, 1154, 1188, 1203, 1237, 1256, 1262, 1269, 1274, 1286, 1287, 1303, 1321, 1382, 1390, 1416, 1419, 1426, 1480, 1481, 1485, 1487, 1492, 1512, 1519, 1794, 3030, 3044, 3051, 3060, 3064, 3066, 3069, 3070, 3095, 3110, 3116, 3132, 3133, 3141, 3182
Zero-point energy: 6.311 eV
Entropy at 298.15 K (vibrations below 60 cm^-1 counted as 60): 484.5 J/(mol K)
Rotational constants (GHz): 1.197, 0.558, 0.443